## Isomers, computed (gas phase, 298.15 K)

### C9H14F2N2O2 (±1 kJ/mol)

| isomer | ΔH relative to the lowest isomer listed (kJ/mol) |
| --- | --- |
| COC(=O)[C@H]1C[C@]2(NN)C[C@@H]2[C@@H]1C(F)F | 0.0 |
| COC(=O)[C@H]1C[C@@]2(NN)C[C@H]2[C@@H]1C(F)F | 2.2 |

### C18H20N2O2 (±1.3 kJ/mol)

| isomer | ΔH relative to the lowest isomer listed (kJ/mol) |
| --- | --- |
| O=C(Cc1cncc2ccccc12)O[C@H]1C[C@@H]2CCN[C@@H]2C1 | 0.0 |
| O=C(Cc1cncc2ccccc12)O[C@H]1C[C@H]2CCN[C@H]2C1 | 7.2 |
| O=C(Cc1cncc2ccccc12)O[C@H]1C[C@H]2CCN[C@@H]2C1 | 42.3 |
| O=C(Cc1cncc2ccccc12)O[C@H]1C[C@@H]2CCN[C@H]2C1 | 44.4 |

### C13H16O (±1 kJ/mol)

| isomer | ΔH relative to the lowest isomer listed (kJ/mol) |
| --- | --- |
| O=C[C@H]1CCC[C@@H](c2ccccc2)C1 | 0.0 |
| O=C[C@H]1CCC[C@H](c2ccccc2)C1 | 1.4 |

### C6H12N4O6S2 (±1.2 kJ/mol)

| isomer | ΔH relative to the lowest isomer listed (kJ/mol) |
| --- | --- |
| N[C@H](N1CN[C@H](S)C1(C(=O)O)C(=O)O)S(N)(=O)=O | 0.0 |
| N[C@H](N1CN[C@@H](S)C1(C(=O)O)C(=O)O)S(N)(=O)=O | 20.2 |

### C10H8ClF (±0.9 kJ/mol)

| isomer | ΔH relative to the lowest isomer listed (kJ/mol) |
| --- | --- |
| F/C=C\C=C\c1ccc(Cl)cc1 | 0.0 |
| F/C=C/C=C/c1ccc(Cl)cc1 | 2.4 |
| F/C=C\C=C/c1ccc(Cl)cc1 | 9.5 |
| F/C=C/C=C\c1ccc(Cl)cc1 | 11.4 |

### C9H19O3P (±2 kJ/mol)

| isomer | ΔH relative to the lowest isomer listed (kJ/mol) |
| --- | --- |
| CC(C)[C@H]1CCC[C@@H](P(=O)(O)O)C1 | 0.0 |
| C[C@H](CP(C)C)OC(=O)CCCO | 329.9 |
| COC(CC(C)=O)(CP(C)C)OC | 432.2 |

### C9H8N2O3 (±1 kJ/mol)

| isomer | ΔH relative to the lowest isomer listed (kJ/mol) |
| --- | --- |
| NC(=O)/C=C/c1ccc([N+](=O)[O-])cc1 | 0.0 |
| NC(=O)/C=C\c1ccc([N+](=O)[O-])cc1 | 17.5 |

### C7H11ClO4 (±2 kJ/mol)

| isomer | ΔH relative to the lowest isomer listed (kJ/mol) |
| --- | --- |
| O=C(O)CCC[C@H](Cl)CC(=O)O | 0.0 |
| C[C@H](CC(=O)O)OC(=O)CCCl | 31.3 |
| COC(=O)CC[C@H](Cl)CC(=O)O | 39.9 |
| COC(=O)[C@H](Cl)CCCC(=O)O | 58.8 |
| CC(=O)OC[C@H](CCl)OC(C)=O | 64.4 |
| O=C(O)C[C@H](O)CC(=O)CCCl | 70.6 |
| CC(=O)OCC(=O)O[C@H](C)CCl | 73.4 |
| O=C(CCCl)OC(=O)CCCO | 97.3 |
| CC(=O)CCOC(=O)OCCCl | 110.6 |